## Computed bond strengths (gas phase, 298.15 K, ±0.5 kcal/mol)

### [C-]#[N+]CC=O

| bond | radicals formed | bond dissociation enthalpy (kcal/mol) |
| --- | --- | --- |
| C-C | [C-]#[N+][CH2] + [CH]=O | 74.6 |
| C-H | [C-]#[N+][CH]C=O + [H] | 87.0 |
| C-H | [C-]#[N+]C[C]=O + [H] | 90.9 |

### COCC(Cc1ccc(Cl)cc1)OC(C)=O

| bond | radicals formed | bond dissociation enthalpy (kcal/mol) |
| --- | --- | --- |
| C-C | COC[CH]OC(C)=O + [CH2]c1ccc(Cl)cc1 | 78.6 |
| C-O | [CH3] + CC(=O)OC(C[O])Cc1ccc(Cl)cc1 | 84.1 |
| C-O | C[O] + [CH2]C(Cc1ccc(Cl)cc1)OC(C)=O | 86.5 |
| C-C | [CH2]OC + CC(=O)O[CH]Cc1ccc(Cl)cc1 | 86.8 |
| C-O | COC[CH]Cc1ccc(Cl)cc1 + CC([O])=O | 90.4 |
| C-H | COCC([CH]c1ccc(Cl)cc1)OC(C)=O + [H] | 90.8 |
| C-C | COCC(Cc1ccc(Cl)cc1)O[C]=O + [CH3] | 94.3 |
| C-H | CO[CH]C(Cc1ccc(Cl)cc1)OC(C)=O + [H] | 94.9 |
| C-H | [CH2]OCC(Cc1ccc(Cl)cc1)OC(C)=O + [H] | 96.9 |
| C-Cl | COCC(Cc1cc[c]cc1)OC(C)=O + [Cl] | 97.2 |
| C-H | [CH2]C(=O)OC(COC)Cc1ccc(Cl)cc1 + [H] | 98.6 |
| C-O | COCC([O])Cc1ccc(Cl)cc1 + C[C]=O | 99.4 |
| C-H | COC[C](Cc1ccc(Cl)cc1)OC(C)=O + [H] | 99.8 |
| C-C | [CH2]C(COC)OC(C)=O + Clc1cc[c]cc1 | 105.9 |
| C-H | COCC(Cc1[c]cc(Cl)cc1)OC(C)=O + [H] | 112.7 |
| C-H | COCC(Cc1c[c]c(Cl)cc1)OC(C)=O + [H] | 114.0 |

### Nc1cncnn1

| bond | radicals formed | bond dissociation enthalpy (kcal/mol) |
| --- | --- | --- |
| N-H | [NH]c1cncnn1 + [H] | 97.0 |
| C-H | Nc1[c]ncnn1 + [H] | 103.1 |
| C-N | [NH2] + [c]1cncnn1 | 106.5 |
| C-H | Nc1cn[c]nn1 + [H] | 111.6 |

### C#CCC(=O)Nc1cccc(SC)c1

| bond | radicals formed | bond dissociation enthalpy (kcal/mol) |
| --- | --- | --- |
| C-S | C#CCC(=O)Nc1cccc([S])c1 + [CH3] | 68.1 |
| C-C | C#C[CH2] + CSc1cccc(N[C]=O)c1 | 77.2 |
| C-H | C#C[CH]C(=O)Nc1cccc(SC)c1 + [H] | 86.3 |
| C-N | C#CC[C]=O + CSc1cccc([NH])c1 | 87.0 |
| C-S | C#CCC(=O)Nc1c[c]ccc1 + C[S] | 87.1 |
| C-H | C#CCC(=O)Nc1cccc(S[CH2])c1 + [H] | 94.5 |
| N-H | C#CCC(=O)[N]c1cccc(SC)c1 + [H] | 98.4 |
| C-H | C#CCC(=O)Nc1[c]c(SC)ccc1 + [H] | 112.2 |
| C-H | C#CCC(=O)Nc1c[c]cc(SC)c1 + [H] | 112.8 |
| C-N | C#CCC([NH])=O + CSc1c[c]ccc1 | 113.6 |
| C-H | C#CCC(=O)Nc1cc[c]c(SC)c1 + [H] | 113.7 |
| C-H | C#CCC(=O)Nc1[c]ccc(SC)c1 + [H] | 114.0 |
| C-C | [C]#C + [CH2]C(=O)Nc1cccc(SC)c1 | 121.8 |
| C-H | [C]#CCC(=O)Nc1cccc(SC)c1 + [H] | 133.6 |